Proton affinities (computed, gas phase, 298.15 K, from a machine-learned potential, ±0.4 kcal/mol)

COC1CCO1

ion formed: atom, proton affinity (kcal/mol)
- C[OH+]C1CCO1: O, 191.7

CC(=O)ON1CC1

- CC(=O)O[NH+]1CC1: N, 211.6